Computed tautomeric equilibria (isolated molecules, 298.15 K, ±0.014 to 0.04 eV)

| tautomer A | tautomer B | ΔH (A to B) (eV) | ΔG (A to B) (eV) |
| --- | --- | --- | --- |
| CC(=O)NC1CCCC(C(C)C)O1 | C=C(O)NC1CCCC(C(C)C)O1 | 1.001 | 1.042 |
| CC(=O)NC1CCCC(C(C)C)O1 | CC(O)=NC1CCCC(C(C)C)O1 | 0.469 | 0.516 |
| CN=C(CC=O)c1ccc(C)cc1 | C=c1ccc(=C(C=CO)NC)cc1 | 0.938 | 1.029 |
| CN=C(CC=O)c1ccc(C)cc1 | CN=C(C=CO)c1ccc(C)cc1 | -0.188 | -0.140 |
| CN=C(CC=O)c1ccc(C)cc1 | C=c1ccc(=C(CC=O)NC)cc1 | 0.977 | 1.012 |
| C=Cc1ccc2ccc(NC(C)=O)cc2n1 | C=Cc1ccc2ccc(=NC(C)=O)cc-2[nH]1 | 1.088 | 1.091 |
| C=Cc1ccc2ccc(NC(C)=O)cc2n1 | C=Cc1ccc2ccc(=NC(=C)O)cc-2[nH]1 | 1.845 | 1.878 |
| C=Cc1ccc2ccc(NC(C)=O)cc2n1 | C=Cc1ccc2ccc(N=C(C)O)cc2n1 | 0.417 | 0.441 |
| C=Cc1ccc2ccc(NC(C)=O)cc2n1 | C=Cc1ccc2ccc(NC(=C)O)cc2n1 | 1.030 | 1.064 |
| Nc1cccc(C(=O)NCS)c1 | Nc1cccc(C(O)=NCS)c1 | 0.577 | 0.584 |
| CC(CF)OC(=O)Cc1cccs1 | CC(CF)OC(O)=Cc1cccs1 | 0.944 | 0.943 |
| N#Cc1ccc(C(=O)C(=O)CO)cc1 | N#Cc1ccc(C(=O)C(O)=CO)cc1 | -0.156 | -0.122 |
| N#Cc1ccc(C(=O)C(=O)CO)cc1 | N#Cc1ccc(C(O)=C(O)C=O)cc1 | -0.126 | -0.087 |
| N#Cc1ccc(C(=O)C(=O)CO)cc1 | N#Cc1ccc(C(O)C(=O)C=O)cc1 | 0.183 | 0.189 |
| N#Cc1ccc(C(=O)C(=O)CO)cc1 | N#Cc1ccc(C(=O)C(O)C=O)cc1 | -0.053 | -0.034 |
| CC(=O)c1ccc(N)cc1 | CC(=O)C1C=CC(=N)C=C1 | 1.288 | 1.270 |
| CC(=O)c1ccc(N)cc1 | C=C(O)C1C=CC(=N)C=C1 | 1.777 | 1.785 |
| CC(=O)c1ccc(N)cc1 | CC(O)=C1C=CC(=N)C=C1 | 1.226 | 1.214 |
| CC(=O)c1ccc(N)cc1 | CC(=O)C1=CCC(=N)C=C1 | 1.192 | 1.167 |
| COC(=O)CC(=O)C=CCCO | COC(O)=CC(=O)CC=CCO | 0.411 | 0.407 |
| COC(=O)CC(=O)C=CCCO | COC(=O)CC(=O)CC=CCO | 0.154 | 0.115 |
| COC(=O)CC(=O)C=CCCO | COC(O)=CC(O)=CC=CCO | 1.189 | 1.139 |
| COC(=O)CC(=O)C=CCCO | COC(=O)C=C(O)CC=CCO | 0.059 | 0.053 |
| COCC1CC1=O | COCC1=C(O)C1 | 0.962 | 0.916 |
| COCC1CC1=O | COCC1C=C1O | 0.972 | 0.947 |
| CCCC(=O)Nc1nccnc1CC(O)(S)[Si](C)(C)C | CCC=C(O)N=C1NC=CNC1=CC(O)(S)[Si](C)(C)C | 1.701 | 1.682 |
| CCCC(=O)Nc1nccnc1CC(O)(S)[Si](C)(C)C | CCC=C(O)Nc1nccnc1CC(O)(S)[Si](C)(C)C | 0.837 | 0.838 |
| CCCC(=O)Nc1nccnc1CC(O)(S)[Si](C)(C)C | CCCC(O)=NC1=NC=CNC1=CC(O)(S)[Si](C)(C)C | 0.892 | 0.860 |
| CCCC(=O)Nc1nccnc1CC(O)(S)[Si](C)(C)C | CCC=C(O)N=c1[nH]ccnc1CC(O)(S)[Si](C)(C)C | 1.276 | 1.264 |
| NC1=CCCC1c1ccc(C(F)(F)F)cc1 | NC1=C(c2ccc(C(F)(F)F)cc2)CCC1 | -0.167 | -0.161 |
| NC1=CCCC1c1ccc(C(F)(F)F)cc1 | N=C1CCCC1c1ccc(C(F)(F)F)cc1 | -0.042 | -0.041 |
| CCc1ccc(Cc2ccccc2)cn1 | CC=C1C=CC(Cc2ccccc2)=CN1 | 0.918 | 0.895 |